Geometry (calculated, isolated molecules, Å, at the energy minimum)

CC(C)[C@H](O)/C=C\c1ccncc1, C11H15NO:

Rotational constants (GHz): 1.635, 0.411, 0.368

28
CC(C)[C@H](O)/C=C\c1ccncc1
C 0.2897 0.9091 -3.0935
C 0.2801 -0.1619 -2.0084
C 0.1125 -1.5496 -2.6145
C -0.8024 0.0910 -0.9555
O -2.0577 0.0977 -1.6373
C -0.6280 1.3902 -0.2287
C -0.2376 1.5698 1.0409
C 0.1635 0.5373 2.0084
C -0.1950 0.6796 3.3509
C 0.1735 -0.2958 4.2657
N 0.8802 -1.3847 3.9483
C 1.2404 -1.5077 2.6693
C 0.9157 -0.5902 1.6770
H 1.0655 0.6890 -3.8261
H 0.4889 1.8993 -2.6854
H -0.6688 0.9359 -3.6091
H 1.2372 -0.1235 -1.4797
H -0.8399 -1.6220 -3.1370
H 0.9111 -1.7532 -3.3272
H 0.1374 -2.3234 -1.8461
H -0.7839 -0.7379 -0.2420
H -2.7494 0.1911 -0.9795
H -0.9149 2.2659 -0.7997
H -0.2475 2.5811 1.4317
H -0.7645 1.5394 3.6768
H -0.1085 -0.2002 5.3062
H 1.8265 -2.3840 2.4241
H 1.2758 -0.7425 0.6702

CC(C)/C=C/[C@H](C)O, C7H14O:

Rotational constants (GHz): 4.168, 0.857, 0.749

22
CC(C)/C=C/[C@H](C)O
C -0.7682 -2.3578 -0.9682
C -1.2560 -0.9659 -0.5703
C -2.2386 -0.4305 -1.6094
C -0.0953 -0.0316 -0.4142
C 0.2597 0.5731 0.7199
C 1.4331 1.4934 0.8449
C 2.4137 1.0318 1.9015
O 1.0080 2.7998 1.2389
H -0.2415 -2.3163 -1.9234
H -0.0849 -2.7638 -0.2239
H -1.6076 -3.0444 -1.0787
H -1.7663 -1.0358 0.3937
H -2.6164 0.5510 -1.3270
H -1.7501 -0.3387 -2.5812
H -3.0863 -1.1061 -1.7241
H 0.4982 0.1440 -1.3102
H -0.3202 0.4170 1.6257
H 1.9409 1.5487 -0.1244
H 2.8338 0.0650 1.6307
H 3.2201 1.7554 2.0028
H 1.9091 0.9402 2.8626
H 0.3147 3.0717 0.6342

CC(C)/C=C/[C@H](N)O, C6H13NO:

Rotational constants (GHz): 4.112, 0.858, 0.839

21
CC(C)/C=C/[C@H](N)O
C -1.6372 -0.7307 1.6688
C -0.5336 0.2878 1.3909
C -1.0307 1.7024 1.6812
C -0.0723 0.1817 -0.0308
C 1.1742 -0.1086 -0.4031
C 1.6514 -0.2407 -1.8202
N 0.5592 -0.2277 -2.7535
O 2.5075 -1.3833 -1.9301
H -2.4838 -0.5627 1.0007
H -1.9974 -0.6417 2.6937
H -1.2829 -1.7491 1.5150
H 0.3161 0.0730 2.0440
H -1.3729 1.7876 2.7127
H -0.2450 2.4380 1.5156
H -1.8688 1.9516 1.0281
H -0.8174 0.3794 -0.7963
H 1.9389 -0.2782 0.3475
H 2.3094 0.5912 -2.0723
H -0.0764 -0.9926 -2.5642
H 0.9150 -0.3486 -3.6916
H 2.0468 -2.1287 -1.5360